Calculated conformers (gas phase, atoms numbered as in the SMILES, hydrogens last, machine-learned potential, ±0.004 eV)

C[C@]1(CN)CC[C@H](S[C@@H]2CC[C@@](Cl)(CO)O2)CC1:

| conformer | shape | relative energy (eV) |
| --- | --- | --- |
| 1 | C1-C2-C3-N4 61°; C2-C3-N4-H24 59°; C6-C7-S8-C9 169°; C7-S8-C9-C10 -162°; C11-C12-C14-O15 -60°; C1 on C2 axial; C3 on C2 equatorial; S8 on C7 equatorial | 0.000 |
| 2 | C1-C2-C3-N4 -62°; C2-C3-N4-H24 -77°; C6-C7-S8-C9 70°; C7-S8-C9-C10 180°; C11-C12-C14-O15 -60°; C1 on C2 axial; C3 on C2 equatorial; S8 on C7 equatorial | 0.003 |
| 3 | C1-C2-C3-N4 -61°; C2-C3-N4-H24 60°; C6-C7-S8-C9 75°; C7-S8-C9-C10 -175°; C11-C12-C14-O15 -60°; C1 on C2 axial; C3 on C2 equatorial; S8 on C7 equatorial | 0.006 |
| 4 | C1-C2-C3-N4 -59°; C2-C3-N4-H24 77°; C6-C7-S8-C9 157°; C7-S8-C9-C10 -178°; C11-C12-C14-O15 56°; C1 on C2 axial; C3 on C2 equatorial; S8 on C7 equatorial | 0.024 |
| 5 | C1-C2-C3-N4 -59°; C2-C3-N4-H24 -165°; C6-C7-S8-C9 165°; C7-S8-C9-C10 -163°; C11-C12-C14-O15 173°; C1 on C2 axial; C3 on C2 equatorial; S8 on C7 equatorial | 0.086 |

C[C@@]1(CN)CC[C@@]1(Cl)NN:

| conformer | shape | relative energy (eV) |
| --- | --- | --- |
| 1 | C1-C2-C3-N4 -67°; C2-C3-N4-H16 -86°; C6-C7-N9-N10 -178°; C7-N9-N10-H23 45° | 0.000 |
| 2 | C1-C2-C3-N4 -55°; C2-C3-N4-H16 84°; C6-C7-N9-N10 -178°; C7-N9-N10-H23 -64° | 0.029 |
| 3 | C1-C2-C3-N4 -51°; C2-C3-N4-H16 167°; C6-C7-N9-N10 -67°; C7-N9-N10-H23 162° | 0.046 |
| 4 | C1-C2-C3-N4 62°; C2-C3-N4-H16 167°; C6-C7-N9-N10 -178°; C7-N9-N10-H23 -83° | 0.047 |
| 5 | C1-C2-C3-N4 61°; C2-C3-N4-H16 -169°; C6-C7-N9-N10 -73°; C7-N9-N10-H23 83° | 0.050 |

C[C@@]1(CN)CC[C@]1(Cl)NN:

| conformer | shape | relative energy (eV) |
| --- | --- | --- |
| 1 | C1-C2-C3-N4 -53°; C2-C3-N4-H16 -163°; C6-C7-N9-N10 -179°; C7-N9-N10-H23 -41°; hydrogen bond N10-H···N4 2.18 Å | 0.000 |
| 2 | C1-C2-C3-N4 -54°; C2-C3-N4-H16 166°; C6-C7-N9-N10 -177°; C7-N9-N10-H23 -78° | 0.052 |
| 3 | C1-C2-C3-N4 174°; C2-C3-N4-H16 79°; C6-C7-N9-N10 -174°; C7-N9-N10-H23 165° | 0.079 |
| 4 | C1-C2-C3-N4 65°; C2-C3-N4-H16 -63°; C6-C7-N9-N10 -176°; C7-N9-N10-H23 162° | 0.127 |
| 5 | C1-C2-C3-N4 -57°; C2-C3-N4-H16 -66°; C6-C7-N9-N10 56°; C7-N9-N10-H23 79° | 0.132 |

CC(C)(C)[C@@H]1N[C@@](C)(CN)CCS1:

| conformer | shape | relative energy (eV) |
| --- | --- | --- |
| 1 | C1-C2-C5-N6 -178°; N6-C7-C9-N10 -53°; C7-C9-N10-H30 -73°; C2 on C5 equatorial; C8 on C7 equatorial; C9 on C7 axial | 0.000 |
| 2 | C1-C2-C5-N6 59°; N6-C7-C9-N10 -173°; C7-C9-N10-H30 79°; C2 on C5 equatorial; C8 on C7 equatorial; C9 on C7 axial | 0.031 |
| 3 | C1-C2-C5-N6 -62°; N6-C7-C9-N10 179°; C7-C9-N10-H30 160°; C2 on C5 equatorial; C8 on C7 equatorial; C9 on C7 axial | 0.059 |
| 4 | C1-C2-C5-N6 -64°; N6-C7-C9-N10 -59°; C7-C9-N10-H30 -70° | 0.062 |
| 5 | C1-C2-C5-N6 -60°; N6-C7-C9-N10 -55°; C7-C9-N10-H30 162°; C2 on C5 equatorial; C8 on C7 equatorial; C9 on C7 axial | 0.104 |